## Heats of reaction (calculated, isolated molecules, 298.15 K, ±0.6 kcal/mol)

| reaction | reaction enthalpy (kcal/mol) | ΔG (kcal/mol) |
| --- | --- | --- |
| CS(=O)(=O)CCC#N + C ⇌ CC#N + CCS(C)(=O)=O | -0.5 | -2.1 |
| CCC(Br)c1ccccc1 ⇌ CC=Cc1ccccc1 + Br | 14.3 | 3.2 |